## Interaction energies of O=CC[C@@H](O)S and acetaldehyde (CC=O), H···O, calculated (gas phase, molecules kept rigid in the shapes that they have in contact, zero with the same shapes far apart, ±0.4 kJ/mol)

distance (Å): energy (kJ/mol)
1.45: -13
1.65: -32
1.85: -37
2.05: -34
2.25: -30
2.55: -23
2.85: -17
3.35: -11
3.85: -7
4.85: -3
5.85: -2
7.85: -1